Computed enthalpies of isomers (gas phase, 298.15 K, ±0.013 eV):

C8H9F3O3

isomer	enthalpy above the lowest of these (eV)
CC(=O)O/C(=C\OC(F)(F)F)C1CC1	0.000
CC(=O)O/C(=C/OC(F)(F)F)C1CC1	0.038

C5H7NO2

isomer	enthalpy above the lowest of these (eV)
C[C@](O)(C#N)[C@@H]1CO1	0.000
CC(=O)O[C@H]1C=C1N	0.207